**Computed enthalpies of isomers (gas phase, 298.15 K)**

C7H9N3O3S2 (±1 kJ/mol)

isomer	relative enthalpy (kJ/mol)
CO[C@@]1(S)c2nonc2S[C@@H]1NC(C)=O	8.9
CO[C@@]1(S)c2nonc2S[C@H]1NC(C)=O	0.0

C9H6N6O (±1.1 kJ/mol)

isomer	relative enthalpy (kJ/mol)
O/N=C\c1ccc(C#Cn2ccnn2)nn1	9.5
O/N=C/c1ccc(C#Cn2ccnn2)nn1	0.0

C9H11NO (±2 kJ/mol)

isomer	relative enthalpy (kJ/mol)
COc1ccncc1C1CC1	125.0
OCc1cnccc1C1CC1	102.3
CC(C)c1ccncc1C=O	14.4
CCc1cnccc1C(C)=O	0.0

C18H30FNO2S (±4 kJ/mol)

isomer	relative enthalpy (kJ/mol)
CC(C)(C)[C@@H]1[C@@H](F)[C@@H](S)[C@H](O[C@@H]2C[C@@H]3CCCC[C@@H]32)[C@H]1/C=N/O	0.0
CO[C@@H]1SC[C@@H]2[C@@H]1[C@H](C(C)(C)C)[C@H]2[C@H](C)/C(=N\O)C1(F)CCC1	128.7

C6H8ClNO3 (±0.9 kJ/mol)

isomer	relative enthalpy (kJ/mol)
CC(=O)O[C@@H]1C(=O)N[C@@H]1CCl	2.9
CC(=O)O[C@@H]1C(=O)N[C@H]1CCl	0.0

C8H10FN3O2 (±1 kJ/mol)

isomer	relative enthalpy (kJ/mol)
O=C(Nc1ccno1)N[C@H]1C[C@H](F)C1	4.1
O=C(Nc1ccno1)N[C@H]1C[C@@H](F)C1	0.0

C15H17N3 (±1.2 kJ/mol)

isomer	relative enthalpy (kJ/mol)
N[C@@H]1CC[C@@H](/N=N/c2ccc3ccccc3c2)C1	1.4
N[C@@H]1CC[C@H](/N=N/c2ccc3ccccc3c2)C1	0.0

C13H15ClO (±1 kJ/mol)

isomer	relative enthalpy (kJ/mol)
O=C1[C@@H](Cc2ccccc2)CC[C@@H]1CCl	0.0
O=C1[C@@H](CCl)CC[C@H]1Cc1ccccc1	0.2